**Calculated isomers (isolated molecules, 298.15 K)**

**C5H3F3N4O2 (±0.01 eV)**

isomer: relative enthalpy (eV)
O/N=C\c1nncnc1OC(F)(F)F: 0.043
O/N=C/c1nncnc1OC(F)(F)F: 0.000

**C7H9NO2 (±0.009 eV)**

CCOC(=O)/C=C\CC#N: 0.060
CCOC(=O)/C=C/CC#N: 0.000

**C7H9BN6O3 (±0.03 eV)**

C#CCON(B(O)OCN)c1n[nH]nc1C#N: 1.762
NNc1ncc(B(O)O)c2cc(NO)nnc12: 0.000